Conformers of Cc1ccc(/C=C/[C@@H]2C[C@@H]2C(N)=O)cc1, calculated (isolated molecules, atoms numbered as in the SMILES, hydrogens last, from a machine-learned potential, ±0.004 eV)

conformer: shape | energy above the lowest (eV)
1: C4-C5-C6-C7 -175°; C6-C7-C8-C9 -148°; C9-C10-C11-N12 163°; C10-C11-N12-H27 14° | 0.000
2: C4-C5-C6-C7 12°; C6-C7-C8-C9 -148°; C9-C10-C11-N12 163°; C10-C11-N12-H27 13° | 0.001
3: C4-C5-C6-C7 180°; C6-C7-C8-C9 -150°; C9-C10-C11-N12 165°; C10-C11-N12-H27 13° | 0.003
4: C4-C5-C6-C7 -10°; C6-C7-C8-C9 -2°; C9-C10-C11-N12 178°; C10-C11-N12-H27 170° | 0.118
5: C4-C5-C6-C7 162°; C6-C7-C8-C9 -27°; C9-C10-C11-N12 22°; C10-C11-N12-H27 -179° | 0.192